**Reaction enthalpies from bond strengths (computed, gas phase, 298.15 K, bond dissociation enthalpies in kcal/mol, from a machine-learned potential, ±0.5 kcal/mol)**

Nc1cc(Cl)no1 + N (ammonia) -> NNc1cc(Cl)no1 + [H][H] (hydrogen): ΔH 40.5 kcal/mol
  broken: N-H in Nc1cc(Cl)no1 88.1, N-H in N (ammonia) 107.2
  formed: N-N in NNc1cc(Cl)no1 50.7, H-H in [H][H] (hydrogen) 104.1

Nc1cc(O)on1 + S (hydrogen sulfide) -> Nc1cc(S)on1 + O (water): ΔH -1.7 kcal/mol
  broken: C-O in Nc1cc(O)on1 118.7, S-H in S (hydrogen sulfide) 90.9
  formed: C-S in Nc1cc(S)on1 92.7, O-H in O (water) 118.6

O=C(O)Cc1ccno1 + O (water) -> OCc1ccno1 + O=CO (formic acid): ΔH 17.9 kcal/mol
  broken: C-C in O=C(O)Cc1ccno1 77.5, O-H in O (water) 118.6
  formed: C-O in OCc1ccno1 79.8, C-H in O=CO (formic acid) 98.4

O=C(O)c1cc(S)no1 + C (methane) -> CO (methanol) + O=Cc1cc(S)no1: ΔH 30.2 kcal/mol
  broken: O-C in O=C(O)c1cc(S)no1 109.8, C-H in C (methane) 104.7
  formed: O-C in CO (methanol) 91.8, C-H in O=Cc1cc(S)no1 92.5